Calculated bond dissociation enthalpy by substituent (gas phase, 298.15 K, machine-learned potential, ±2 kJ/mol)

{"substituent": "chloro", "molecule": "O=C(NCCl)OCF", "product": "O=[C]OCF + [NH]CCl", "bond_dissociation_enthalpy_kj_per_mol": 428}
{"substituent": "fluoro", "molecule": "O=C(NCF)OCF", "product": "O=[C]OCF + [NH]CF", "bond_dissociation_enthalpy_kj_per_mol": 427}
{"substituent": "acetamido", "molecule": "CC(=O)NCNC(=O)OCF", "product": "CC(=O)NC[NH] + O=[C]OCF", "bond_dissociation_enthalpy_kj_per_mol": 441}
{"substituent": "acetoxy", "molecule": "CC(=O)OCNC(=O)OCF", "product": "CC(=O)OC[NH] + O=[C]OCF", "bond_dissociation_enthalpy_kj_per_mol": 439}
{"substituent": "cyclopropyl", "molecule": "O=C(NCC1CC1)OCF", "product": "O=[C]OCF + [NH]CC1CC1", "bond_dissociation_enthalpy_kj_per_mol": 424}
{"substituent": "benzyl", "molecule": "O=C(NCCc1ccccc1)OCF", "product": "O=[C]OCF + [NH]CCc1ccccc1", "bond_dissociation_enthalpy_kj_per_mol": 437}
{"substituent": "mercapto", "molecule": "O=C(NCS)OCF", "product": "O=[C]OCF + [NH]CS", "bond_dissociation_enthalpy_kj_per_mol": 429}
{"substituent": "aminomethyl", "molecule": "NCCNC(=O)OCF", "product": "[NH]CCN + O=[C]OCF", "bond_dissociation_enthalpy_kj_per_mol": 434}

{"substituent": "phenyl", "molecule": "NC(C(=O)NCC(=O)O)c1ccccc1", "product": "[NH2] + O=C(O)CNC(=O)[CH]c1ccccc1", "bond_dissociation_enthalpy_kj_per_mol": 313}
{"substituent": "chloro", "molecule": "NC(Cl)C(=O)NCC(=O)O", "product": "[NH2] + O=C(O)CNC(=O)[CH]Cl", "bond_dissociation_enthalpy_kj_per_mol": 349}
{"substituent": "methylsulfonyl", "molecule": "CS(=O)(=O)C(N)C(=O)NCC(=O)O", "product": "CS(=O)(=O)[CH]C(=O)NCC(=O)O + [NH2]", "bond_dissociation_enthalpy_kj_per_mol": 380}
{"substituent": "vinyl", "molecule": "C=CC(N)C(=O)NCC(=O)O", "product": "C=C[CH]C(=O)NCC(=O)O + [NH2]", "bond_dissociation_enthalpy_kj_per_mol": 294}
{"substituent": "hydroxymethyl", "molecule": "NC(CO)C(=O)NCC(=O)O", "product": "[NH2] + O=C(O)CNC(=O)[CH]CO", "bond_dissociation_enthalpy_kj_per_mol": 351}
{"substituent": "methylthio", "molecule": "CSC(N)C(=O)NCC(=O)O", "product": "CS[CH]C(=O)NCC(=O)O + [NH2]", "bond_dissociation_enthalpy_kj_per_mol": 315}
{"substituent": "dimethylamino", "molecule": "CN(C)C(N)C(=O)NCC(=O)O", "product": "CN(C)[CH]C(=O)NCC(=O)O + [NH2]", "bond_dissociation_enthalpy_kj_per_mol": 330}
{"substituent": "cyano", "molecule": "N#CC(N)C(=O)NCC(=O)O", "product": "N#C[CH]C(=O)NCC(=O)O + [NH2]", "bond_dissociation_enthalpy_kj_per_mol": 315}